Isomers, computed (gas phase, 298.15 K):

**C9H21N (±0.5 kcal/mol)**

isomer,ΔH relative to the lowest isomer listed (kcal/mol)
CCCCCCCN(C)C,15.4
CC(C)CC(C)(C)N(C)C,14.0
CC(C)[C@@H](C)CCN(C)C,13.1
CC(C)CC[C@@H](C)N(C)C,12.5
C[C@@H](CN(C)C)C(C)(C)C,12.3
CC(C)(C)C(C)(C)CCN,4.0
CC(C)CCCCCCN,3.6
CC(C)C[C@@H](CN)C(C)C,3.5
CC(C)CNCC(C)(C)C,3.4
C[C@@H](CCN)CC(C)(C)C,1.4
C[C@@H](CN)CCC(C)(C)C,0.1
CCC[C@@H](N)CC(C)(C)C,0.0

**C8H15NO2 (±0.5 kcal/mol)**

isomer,ΔH relative to the lowest isomer listed (kcal/mol)
C=C[C@@H](CCO)O/C=C/CN,50.8
COCN(C)/C=C/CC(C)=O,39.2
N=C(CC1CC1)OCCCO,37.7
C=C(C)CC(=O)NCCOC,20.6
COC(=O)N1CCCCCC1,0.0

**C7H11F2NS (±0.2 kcal/mol)**

isomer,ΔH relative to the lowest isomer listed (kcal/mol)
FC(F)[C@@H]1CS[C@H]2CCN[C@@H]21,12.4
FC(F)[C@@H]1CS[C@@H]2CCN[C@H]21,10.7
FC(F)[C@@H]1CS[C@H]2CCN[C@H]21,0.8
FC(F)[C@@H]1CS[C@@H]2CCN[C@@H]21,0.0